Geometry, computed (gas phase, Å, at the energy minimum):

23
C10H10O3
H -0.359 3.353 -2.695
H -1.382 0.511 2.350
C -0.167 0.561 -0.814
C 0.071 -1.198 0.968
H -1.791 3.517 -0.683
C -0.433 0.107 0.477
H 1.733 -3.589 -0.385
C -1.678 2.108 0.929
C -0.654 1.790 -1.248
H 0.453 -3.745 0.842
H 0.551 1.877 -3.025
H 0.425 -0.051 -1.480
C -1.191 0.881 1.354
C 1.276 -3.128 0.487
H -2.265 2.718 1.601
C -0.394 2.266 -2.650
C 2.312 -3.008 1.583
O -0.139 -1.650 2.067
H -1.183 1.931 -3.324
H 2.625 -1.981 1.840
C -1.410 2.556 -0.361
O 0.811 -1.853 0.048
O 2.786 -3.975 2.119
SMILES: Cc1cccc(C(=O)OCC=O)c1

26
C10H13NO2
H 0.123 1.277 -2.304
H -2.046 -3.089 1.946
N -2.642 -1.469 3.096
C 0.403 0.233 -0.466
C 2.117 1.566 -1.539
C 1.273 -0.079 0.576
C -2.631 -1.553 0.589
H 3.245 0.206 1.366
H 3.331 3.139 -2.358
H -1.752 -0.988 3.074
C -0.993 -0.278 -0.506
H -3.356 -0.753 3.121
C 0.825 1.051 -1.512
C -2.785 -2.288 1.902
H 0.942 -0.711 1.385
H -2.771 -2.214 -0.266
H -3.768 -2.761 1.918
C 2.563 0.435 0.560
H 1.752 2.965 -3.130
H -3.336 -0.726 0.504
H 3.986 1.646 -0.491
H 3.031 1.804 -3.465
C 2.979 1.249 -0.488
O -1.777 -0.050 -1.395
C 2.582 2.420 -2.684
O -1.294 -1.030 0.565
SMILES: Cc1cccc(C(=O)OCCN)c1